Calculated positions (Å), relaxed molecules. Atoms in the order of the SMILES, hydrogens last

C#CC[C@](N)(O)CC(=C)C

atom x y z
C1 1.186 -3.329 1.437
C2 0.478 -2.511 0.902
C3 -0.301 -1.466 0.243
C4 0.619 -0.449 -0.447
N5 1.331 -1.126 -1.503
O6 1.480 0.148 0.521
C7 -0.188 0.687 -1.078
C8 -1.027 1.508 -0.133
C9 -2.341 1.288 -0.031
C10 -0.343 2.591 0.646
H11 1.778 -4.069 1.916
H12 -0.911 -0.943 0.979
H13 -0.964 -1.910 -0.500
H14 2.014 -0.498 -1.906
H15 1.829 -1.928 -1.136
H16 1.916 -0.568 0.996
H17 0.530 1.335 -1.587
H18 -0.821 0.236 -1.842
H19 -2.957 1.873 0.638
H20 -2.831 0.522 -0.618
H21 0.448 2.177 1.267
H22 -1.052 3.129 1.272
H23 0.126 3.303 -0.036

C=C[C@H](S/C=C\C)B(O)O

atom x y z
C1 0.499 1.463 -2.639
C2 0.465 0.818 -1.471
C3 -0.160 -0.524 -1.270
S4 -1.279 -0.559 0.167
C5 -0.106 -0.370 1.463
C6 -0.322 0.352 2.567
C7 -1.536 1.168 2.866
B8 0.896 -1.729 -1.248
O9 0.631 -2.901 -0.624
O10 2.080 -1.624 -1.902
H11 0.997 2.417 -2.737
H12 0.015 1.058 -3.519
H13 0.950 1.254 -0.604
H14 -0.830 -0.732 -2.114
H15 0.811 -0.938 1.355
H16 0.456 0.329 3.323
H17 -1.250 2.160 3.216
H18 -2.127 0.707 3.658
H19 -2.168 1.274 1.987
H20 -0.214 -2.861 -0.167
H21 2.189 -0.760 -2.306